## As6 clusters (±0.05 eV), computed

isomer: A, B, C, D, E, F
shape: compact, compact, compact, compact, long, long
neighbours per atom: 2.7, 2.7, 2.3, 3.3, 2.3, 3.0
mean bond (Å): 2.41, 2.44, 2.39, 2.52, 2.39, 2.46
relative energy (eV): 0.0, 0.5, 0.8, 0.8, 0.9, 1.0

Isomer A (Å):
6
As6
As      1.428      0.824     -2.752
As      0.413      1.346     -0.594
As     -0.093     -0.365     -3.855
As     -2.004     -0.545     -2.347
As     -1.059     -0.537     -0.098
As     -1.982      1.511     -1.033

Isomer B (Å):
6
As6
As     -0.056      1.007     -3.209
As     -2.030     -0.629      0.676
As      0.076     -0.851     -0.313
As     -1.107     -0.995     -2.619
As     -0.977      1.373      0.088
As     -2.161      1.228     -2.217

Isomer C (Å):
6
As6
As      2.826     -1.514     -1.852
As      2.423      0.315     -3.127
As      2.332      1.781     -1.184
As     -0.014      1.556     -0.571
As      0.392     -0.272      0.704
As      2.775     -0.216      0.208

* * *

## Cu14 clusters (from a machine-learned potential, ±0.5 kcal/mol)

isomer,shape,relative energy (kcal/mol)
A,flattened,0
B,flattened,3
C,flattened,6
D,compact,8
E,flattened,10
F,compact,12

Isomer A (Å):
Cu -0.670 2.687 2.395
Cu -2.109 -0.073 -0.324
Cu -0.272 -1.566 0.170
Cu -1.493 2.272 0.047
Cu -1.024 -1.045 -2.271
Cu 1.948 -2.532 0.521
Cu 0.881 2.166 0.652
Cu 1.732 -0.096 0.533
Cu 0.899 -1.311 2.372
Cu 1.315 -1.405 -1.564
Cu 1.264 1.093 2.802
Cu 0.077 0.696 -1.082
Cu -0.626 0.450 1.507
Cu -1.927 1.329 -2.253

Isomer B (Å):
atom,x,y,z
Cu,-1.725,3.203,1.226
Cu,-0.055,-0.441,-1.093
Cu,-2.417,-0.000,-1.027
Cu,2.302,-1.051,-0.884
Cu,-1.310,-0.939,1.034
Cu,0.430,-2.571,-0.203
Cu,-0.908,1.810,-0.584
Cu,-3.695,-1.219,0.590
Cu,1.513,1.225,-0.248
Cu,-0.301,1.228,1.620
Cu,1.078,-0.675,1.140
Cu,-1.911,-2.344,-0.763
Cu,-2.748,1.030,1.104
Cu,0.633,3.261,0.683

Isomer C (Å):
atom,x,y,z
Cu,0.674,-1.364,-0.763
Cu,-1.676,1.049,0.138
Cu,-0.055,0.761,1.859
Cu,-1.648,-0.418,-1.727
Cu,-1.318,-2.708,-1.154
Cu,0.342,0.854,-1.560
Cu,1.608,2.538,1.806
Cu,1.754,0.601,0.339
Cu,1.143,-1.396,1.664
Cu,-1.145,-1.193,0.745
Cu,-1.591,2.170,-1.950
Cu,0.127,-3.320,0.662
Cu,2.227,0.428,2.770
Cu,0.079,2.637,-0.020

* * *

## Si10 clusters (from a machine-learned potential, ±0.5 kcal/mol)

| isomer | shape | relative energy (kcal/mol) |
| --- | --- | --- |
| A | round | 0 |
| B | compact | 17 |
| C | round | 20 |
| D | compact | 24 |

Isomer A (Å):
Si -1.449 -1.762 0.628
Si -0.383 -0.507 -2.793
Si 1.906 -0.259 -1.897
Si 0.304 -1.880 -0.902
Si -0.459 1.901 0.634
Si -1.473 0.142 -0.713
Si 0.258 -0.329 1.305
Si 2.300 -1.236 0.337
Si 0.245 1.630 -1.721
Si 1.861 1.191 0.166

Isomer B (Å):
Si 0.105 0.627 3.059
Si 2.893 0.738 0.603
Si 0.887 -1.307 -1.077
Si -1.349 1.040 1.282
Si -0.463 1.906 -2.366
Si -0.548 2.649 -0.157
Si -1.053 0.075 -0.849
Si 0.861 -0.481 1.090
Si 1.391 1.058 -1.134
Si 1.128 2.133 1.421

Isomer C (Å):
Si -0.532 -0.420 -0.729
Si -0.585 2.189 -1.425
Si 0.981 1.793 2.381
Si -1.331 1.688 2.870
Si 0.790 -0.642 1.266
Si 1.215 1.467 -0.188
Si 2.722 0.642 1.366
Si -1.594 1.354 0.533
Si -1.515 -0.660 1.789
Si -0.251 3.316 0.994

* * *

## Si14 clusters (from a machine-learned potential, ±0.5 kcal/mol)

isomer  shape    relative energy (kcal/mol)
A       compact  0
B       compact  1
C       compact  3
D       compact  4
E       compact  5
F       compact  8

Isomer A (Å):
Si (2.05, 1.85, 0.52); Si (-0.72, 1.88, -2.26); Si (1.38, 1.04, -1.59); Si (0.88, 1.34, 2.75); Si (-0.90, -0.41, 1.00); Si (-0.56, 1.71, 0.08); Si (0.47, 3.31, 1.48); Si (-0.19, -0.72, 3.22); Si (-1.39, -2.15, -0.51); Si (1.62, -1.07, -2.54); Si (3.15, 0.75, 2.25); Si (1.60, -0.90, 1.70); Si (-0.65, -0.49, -2.04); Si (0.92, -1.71, -0.41)

Isomer B (Å):
atom,x,y,z
Si,0.154,-1.306,-2.363
Si,-2.556,1.400,-5.441
Si,-2.355,0.884,0.314
Si,-0.935,-1.043,-0.223
Si,-1.717,-2.910,-1.540
Si,-3.186,0.752,-1.848
Si,-4.388,1.084,-3.938
Si,-1.606,-2.195,-3.996
Si,-3.372,-0.802,-5.302
Si,-3.401,-1.412,-0.343
Si,-1.588,0.228,-3.582
Si,-0.569,1.016,-1.586
Si,-5.424,-1.057,-4.182
Si,-3.571,-1.471,-2.711

Isomer C (Å):
atom,x,y,z
Si,0.674,-1.546,-0.857
Si,3.552,0.452,0.499
Si,2.944,-0.937,-1.644
Si,2.411,-3.201,-1.032
Si,3.184,1.537,-1.582
Si,2.353,1.673,2.595
Si,2.662,-1.747,0.823
Si,1.032,0.105,3.768
Si,-0.567,0.534,-0.290
Si,1.484,1.864,0.219
Si,1.043,0.460,-2.151
Si,3.152,-0.697,3.073
Si,4.635,1.070,2.530
Si,0.877,-0.266,1.420